# Reaction thermochemistry (calculated, isolated molecules, 298.15 K, from a machine-learned potential, ±0.03 eV)

reaction	type	ΔH (eV)	Gibbs energy of reaction (eV)
CN(C)c1cccc(CN)n1 + chlorine (ClCl) = CN(C)c1cc(Cl)cc(CN)n1 + hydrogen chloride (Cl)	chlorination of the aromatic ring	-1.306	-1.292
CN(C)c1cccc(CN)n1 + chlorine (ClCl) = CN(C)c1ccc(Cl)c(CN)n1 + hydrogen chloride (Cl)	chlorination of the aromatic ring	-1.234	-1.223
CN(C)c1cccc(CN)n1 + methane (C) = methylamine (CN) + Cc1cccc(N(C)C)n1	exchange of groups with methane	0.198	0.100
CN(C)c1cccc(CN)n1 + chlorine (ClCl) = CN(C)c1cccc(C(N)Cl)n1 + hydrogen chloride (Cl)	chlorination of a saturated carbon	-1.517	-1.480
CC(=O)Nc1cc(Br)cc(C=O)c1 + hydrogen cyanide (C#N) = CC(=O)Nc1cc(Br)cc(C(O)C#N)c1	addition of hydrogen cyanide to the carbonyl group	-0.356	0.119
CC(=O)Nc1cc(Br)cc(C=O)c1 + water (O) = acetic acid (CC(=O)O) + Nc1cc(Br)cc(C=O)c1	hydrolysis of the C(=O)-N bond	0.052	-0.007
CC(=O)Nc1cc(Br)cc(C=O)c1 + methane (C) = ethane (CC) + O=CNc1cc(Br)cc(C=O)c1	exchange of groups with methane	0.391	0.386
CC(=O)Nc1cc(Br)cc(C=O)c1 + chlorine (ClCl) = CC(=O)Nc1cc(Br)c(Cl)c(C=O)c1 + hydrogen chloride (Cl)	chlorination of the aromatic ring	-1.085	-1.059
C#CCCC(=O)OOC(C)=O + methane (C) = propyne (C#CC) + CCC(=O)OOC(C)=O	exchange of groups with methane	0.053	-0.003
C#CCCC(=O)OOC(C)=O + chlorine (ClCl) = C#CC(Cl)CC(=O)OOC(C)=O + hydrogen chloride (Cl)	chlorination of a saturated carbon	-1.108	-1.062
C#CCCC(=O)OOC(C)=O + methane (C) = C#CCCC(=O)OOC=O + ethane (CC)	exchange of groups with methane	0.476	0.466
C#CCCC(=O)OOC(C)=O + chlorine (ClCl) = C#CCC(Cl)C(=O)OOC(C)=O + hydrogen chloride (Cl)	chlorination of a saturated carbon	-1.055	-1.014
NC(=O)c1ccnc(Cl)c1 + nitric acid (O[N+](=O)[O-]) = NC(=O)c1cc(Cl)ncc1[N+](=O)[O-] + water (O)	nitration of the aromatic ring with nitric acid	-0.961	-0.899
NC(=O)c1ccnc(Cl)c1 + chlorine (ClCl) = NC(=O)c1cc(Cl)nc(Cl)c1 + hydrogen chloride (Cl)	chlorination of the aromatic ring	-1.271	-1.247
NC(=O)c1ccnc(Cl)c1 + chlorine (ClCl) = NC(=O)c1cc(Cl)ncc1Cl + hydrogen chloride (Cl)	chlorination of the aromatic ring	-1.114	-1.085
NC(=O)c1ccnc(Cl)c1 + methane (C) = Cc1ccnc(Cl)c1 + formamide (NC=O)	exchange of groups with methane	0.246	0.113
CC(C)(C)n1cnnc1 + nitric acid (O[N+](=O)[O-]) = CC(C)(C)n1cnnc1[N+](=O)[O-] + water (O)	nitration of the aromatic ring with nitric acid	-0.807	-0.733
CC(C)(C)n1cnnc1 + chlorine (ClCl) = CC(C)(C)n1cnnc1Cl + hydrogen chloride (Cl)	chlorination of the aromatic ring	-1.096	-1.056
CC(C)(C)n1cnnc1 + methane (C) = ethane (CC) + CC(C)n1cnnc1	exchange of groups with methane	0.232	0.162
CC(C)(C)n1cnnc1 + chlorine (ClCl) = CC(C)(CCl)n1cnnc1 + hydrogen chloride (Cl)	chlorination of a saturated carbon	-1.156	-1.135
FC(F)(F)CC=CS + chlorine (ClCl) = FC(F)(F)C(Cl)C=CS + hydrogen chloride (Cl)	chlorination of a saturated carbon	-1.069	-1.021
FC(F)(F)CC=CS + bromine (BrBr) = FC(F)(F)CC(Br)C(S)Br	addition of bromine to the C=C bond	-1.014	-0.459
FC(F)(F)CC=CS + water (O) = OC(S)CCC(F)(F)F	addition of water to the C=C bond	-0.515	0.001
FC(F)(F)CC=CS + water (O) = OC(CS)CC(F)(F)F	addition of water to the C=C bond	-0.470	0.063
OCCCCCc1ccncc1 + methane (C) = CCCCCc1ccncc1 + methanol (CO)	exchange of groups with methane	0.246	0.152
OCCCCCc1ccncc1 + methane (C) = 1-propanol (CCCO) + CCCc1ccncc1	exchange of groups with methane	0.125	0.010
OCCCCCc1ccncc1 + nitric acid (O[N+](=O)[O-]) = O=[N+]([O-])c1cc(CCCCCO)ccn1 + water (O)	nitration of the aromatic ring with nitric acid	-1.258	-1.189
OCCCCCc1ccncc1 = O=CCCCCc1ccncc1 + hydrogen ([H][H])	loss of hydrogen from the alcohol	0.704	0.340
COC(C)(C)CN + methane (C) = ethane (CC) + COC(C)CN	exchange of groups with methane	0.211	0.156
COC(C)(C)CN + chlorine (ClCl) = COC(C)(CN)CCl + hydrogen chloride (Cl)	chlorination of a saturated carbon	-1.173	-1.128
COC(C)(C)CN + chlorine (ClCl) = CC(C)(CN)OCCl + hydrogen chloride (Cl)	chlorination of a saturated carbon	-1.383	-1.338
COC(C)(C)CN + methane (C) = methylamine (CN) + COC(C)(C)C	exchange of groups with methane	0.218	0.127